# Conformers, computed (gas phase, atoms numbered as in the SMILES, hydrogens last, from a machine-learned potential, ±0.1 kcal/mol)

## C=C[C@@H](OC(=O)CC(F)(F)F)C(=O)O

conformer: shape, ΔE (kcal/mol)
- 1: C1-C2-C3-O4 -2°; C2-C3-O4-C5 -168°; C3-O4-C5-O6 8°; O4-C5-C7-C8 -164°; C5-C7-C8-F9 -64°, 0.00
- 2: C1-C2-C3-O4 129°; C2-C3-O4-C5 -174°; C3-O4-C5-O6 6°; O4-C5-C7-C8 -162°; C5-C7-C8-F9 -64°, 0.19
- 3: C1-C2-C3-O4 129°; C2-C3-O4-C5 -174°; C3-O4-C5-O6 2°; O4-C5-C7-C8 -88°; C5-C7-C8-F9 62°, 0.39
- 4: C1-C2-C3-O4 0°; C2-C3-O4-C5 -170°; C3-O4-C5-O6 2°; O4-C5-C7-C8 -174°; C5-C7-C8-F9 179°, 0.89
- 5: C1-C2-C3-O4 -3°; C2-C3-O4-C5 -172°; C3-O4-C5-O6 3°; O4-C5-C7-C8 80°; C5-C7-C8-F9 175°, 1.00

## COC#Cc1noc(OC(F)(F)F)n1

- 1: O7-C8-O9-C10 -180°; C8-O9-C10-F11 -180°, 0.00
- 2: O7-C8-O9-C10 -179°; C8-O9-C10-F11 -61°, 0.06
- 3: O7-C8-O9-C10 180°; C8-O9-C10-F11 62°, 0.50
- 4: O7-C8-O9-C10 1°; C8-O9-C10-F11 61°, 1.73

## C=C(/C=C\N)c1ccccc1

- 1: C1-C2-C3-C4 -36°; C3-C4-N5-H16 -19°; C1-C2-C6-C7 145°, 0.00
- 2: C1-C2-C3-C4 -157°; C3-C4-N5-H16 17°; C1-C2-C6-C7 48°, 0.40
- 3: C1-C2-C3-C4 30°; C3-C4-N5-H16 154°; C1-C2-C6-C7 -45°, 1.45